Bond strengths (computed, gas phase, 298.15 K, machine-learned potential, ±2 kJ/mol)

C#CC(O)CC(C)=O:

bond: radicals formed | bond dissociation enthalpy (kJ/mol)
C-H: [C]#CC(O)CC(C)=O + hydrogen atom ([H]) | 556.3
C-C: [C]#C + CC(=O)C[CH]O | 492.5
O-H: C#CC([O])CC(C)=O + hydrogen atom ([H]) | 454.7
C-H: C#CC(O)CC([CH2])=O + hydrogen atom ([H]) | 403.3
C-H: C#CC(O)[CH]C(C)=O + hydrogen atom ([H]) | 397.9
C-C: C#CC([CH2])O + acetyl radical (C[C]=O) | 361.0
C-C: C#CC(O)C[C]=O + methyl radical ([CH3]) | 359.5
C-O: C#C[CH]CC(C)=O + hydroxyl radical ([OH]) | 351.3
C-H: C#C[C](O)CC(C)=O + hydrogen atom ([H]) | 349.0
C-C: C#C[CH]O + [CH2]C(C)=O | 295.6

C#CCC(C=C)OC(=O)COC(F)(F)F:

C-H: [C]#CCC(C=C)OC(=O)COC(F)(F)F + hydrogen atom ([H]) | 558.8
C-F: C#CCC(C=C)OC(=O)CO[C](F)F + fluorine atom ([F]) | 535.8
C-C: [C]#C + [CH2]C(C=C)OC(=O)COC(F)(F)F | 526.1
C-H: [CH]=CC(CC#C)OC(=O)COC(F)(F)F + hydrogen atom ([H]) | 469.1
C-H: C#CCC([C]=C)OC(=O)COC(F)(F)F + hydrogen atom ([H]) | 462.9
C-O: C#CCC(C=C)OC(=O)C[O] + F[C](F)F | 435.3
C-C: C#CC[CH]OC(=O)COC(F)(F)F + vinyl radical ([CH]=C) | 423.4
C-O: C#CCC([O])C=C + O=[C]COC(F)(F)F | 422.2
C-H: C#CCC(C=C)OC(=O)[CH]OC(F)(F)F + hydrogen atom ([H]) | 388.6
C-H: C#C[CH]C(C=C)OC(=O)COC(F)(F)F + hydrogen atom ([H]) | 379.2
C-O: C#CCC(C=C)OC([CH2])=O + [O]C(F)(F)F | 377.8
C-C: C#CCC(C=C)O[C]=O + [CH2]OC(F)(F)F | 374.3
C-H: C#CC[C](C=C)OC(=O)COC(F)(F)F + hydrogen atom ([H]) | 361.3
C-O: C#CC[CH]C=C + [O]C(=O)COC(F)(F)F | 328.4
C-C: C#C[CH2] + C=C[CH]OC(=O)COC(F)(F)F | 267.1

FC(F)(F)C1C=CNC=C1:

C-F: fluorine atom ([F]) + F[C](F)C1C=CNC=C1 | 536.6
C-H: FC(F)(F)C1[C]=CNC=C1 + hydrogen atom ([H]) | 479.2
C-H: FC(F)(F)C1C=[C]NC=C1 + hydrogen atom ([H]) | 470.3
N-H: FC(F)(F)C1C=C[N]C=C1 + hydrogen atom ([H]) | 353.5
C-C: F[C](F)F + [CH]1C=CNC=C1 | 307.5
C-H: FC(F)(F)[C]1C=CNC=C1 + hydrogen atom ([H]) | 302.9

C#CCCCS:

C-H: [C]#CCCCS + hydrogen atom ([H]) | 557.1
C-C: [C]#C + [CH2]CCS | 525.8
C-H: C#CC[CH]CS + hydrogen atom ([H]) | 413.6
C-H: C#CCC[CH]S + hydrogen atom ([H]) | 396.0
C-H: C#C[CH]CCS + hydrogen atom ([H]) | 375.4
S-H: C#CCCC[S] + hydrogen atom ([H]) | 364.0
C-C: C#CC[CH2] + [CH2]S | 354.8
C-C: C#C[CH2] + [CH2]CS | 327.7
C-S: C#CCC[CH2] + sulfanyl radical ([SH]) | 315.4

CC(=O)NCC(=O)NCC(C)C:

N-H: CC(=O)NCC(=O)[N]CC(C)C + hydrogen atom ([H]) | 456.4
N-H: CC(=O)[N]CC(=O)NCC(C)C + hydrogen atom ([H]) | 454.5
C-H: [CH2]C(C)CNC(=O)CNC(C)=O + hydrogen atom ([H]) | 425.1
C-N: CC(=O)NC[C]=O + CC(C)C[NH] | 420.8
C-N: CC(=O)NCC([NH])=O + [CH2]C(C)C | 415.1
C-H: [CH2]C(=O)NCC(=O)NCC(C)C + hydrogen atom ([H]) | 413.3
C-H: C[C](C)CNC(=O)CNC(C)=O + hydrogen atom ([H]) | 409.2
C-N: acetyl radical (C[C]=O) + CC(C)CNC(=O)C[NH] | 403.4
C-N: CC([NH])=O + [CH2]C(=O)NCC(C)C | 396.2
C-H: CC(=O)NCC(=O)N[CH]C(C)C + hydrogen atom ([H]) | 393.0
C-C: methyl radical ([CH3]) + CC(C)CNC(=O)CN[C]=O | 379.4
C-C: C[CH]CNC(=O)CNC(C)=O + methyl radical ([CH3]) | 374.8
C-H: CC(=O)N[CH]C(=O)NCC(C)C + hydrogen atom ([H]) | 358.6
C-C: [CH2]NC(C)=O + CC(C)CN[C]=O | 350.7
C-C: [CH2]NC(=O)CNC(C)=O + isopropyl radical (C[CH]C) | 343.5

CC(C)(C)COC(=O)NCC#N:

C-C: [CH2]NC(=O)OCC(C)(C)C + [C]#N | 462.7
N-H: CC(C)(C)COC(=O)[N]CC#N + hydrogen atom ([H]) | 456.7
C-H: [CH2]C(C)(C)COC(=O)NCC#N + hydrogen atom ([H]) | 429.2
C-N: CC(C)(C)CO[C]=O + N#CC[NH] | 423.3
C-O: CC(C)(C)C[O] + N#CCN[C]=O | 419.5
C-H: CC(C)(C)[CH]OC(=O)NCC#N + hydrogen atom ([H]) | 415.0
C-O: [CH2]C(C)(C)C + N#CCNC([O])=O | 389.0
C-C: tert-butyl radical (C[C](C)C) + [CH2]OC(=O)NCC#N | 368.8
C-C: methyl radical ([CH3]) + C[C](C)COC(=O)NCC#N | 365.9
C-N: CC(C)(C)COC([NH])=O + [CH2]C#N | 356.3
C-H: CC(C)(C)COC(=O)N[CH]C#N + hydrogen atom ([H]) | 354.1